Calculated geometry and vibrations (isolated molecules, Å, at the energy minimum)

C#CC[C@H](F)Cl, C4H4ClF

10
C#CC[C@H](F)Cl C4H4ClF
C 1.96 0.53 1.17
C 0.90 0.57 0.61
C -0.40 0.58 -0.06
C -0.77 -0.81 -0.55
F 0.11 -1.21 -1.51
Cl -2.39 -0.79 -1.26
H 2.91 0.51 1.66
H -1.17 0.92 0.62
H -0.38 1.25 -0.92
H -0.77 -1.55 0.24

Vibrational wavenumbers, cm⁻¹: 83, 130, 286, 330, 364, 436, 502, 653, 670, 820, 886, 968, 1060, 1131, 1239, 1284, 1357, 1400, 1467, 2185, 3069, 3116, 3135, 3466
Zero-point energy: 42.9 kcal/mol
Entropy at 298.15 K (vibrations below 60 cm^-1 counted as 60): 338.5 J/(mol K)
Rotational constants (GHz): 7.765, 1.483, 1.298

C#CCC[C@H](Cl)C#N, C6H6ClN

14
C#CCC[C@H](Cl)C#N C6H6ClN
C -1.04 -2.04 1.54
C -0.14 -1.62 0.86
C 0.92 -1.05 0.03
C 0.81 0.47 -0.07
C -0.53 0.93 -0.65
Cl -0.72 0.37 -2.34
C -0.65 2.38 -0.61
N -0.73 3.53 -0.53
H -1.82 -2.44 2.15
H 1.89 -1.31 0.45
H 0.87 -1.49 -0.97
H 0.90 0.91 0.92
H 1.61 0.87 -0.69
H -1.35 0.48 -0.09

Vibrational wavenumbers, cm⁻¹: 46, 86, 149, 187, 202, 295, 333, 379, 488, 508, 575, 652, 665, 688, 844, 871, 988, 1023, 1046, 1107, 1195, 1242, 1293, 1326, 1370, 1398, 1481, 1485, 2177, 2297, 3058, 3063, 3101, 3107, 3120, 3461
Zero-point energy: 64.8 kcal/mol
Entropy at 298.15 K (vibrations below 60 cm^-1 counted as 60): 386.9 J/(mol K)
Rotational constants (GHz): 2.472, 1.064, 0.904